Computed bond lengths and angles (isolated molecules, atoms numbered as in the SMILES, hydrogens last)

CN(C)/C=C/C=C/C=C\c1ccco1

| bond | length (Å) |
| --- | --- |
| C1-N2 | 1.444 |
| N2-C3 | 1.449 |
| N2-C4 | 1.376 |
| C4=C5 | 1.352 |
| C5-C6 | 1.440 |
| C6=C7 | 1.353 |
| C7-C8 | 1.441 |
| C8=C9 | 1.353 |
| C9-C10 | 1.440 |
| C10:C11 | 1.367 |
| C11:C12 | 1.427 |
| C12:C13 | 1.355 |
| C13:O14 | 1.360 |
| O14:C10 | 1.366 |
| C1-H15 | 1.088 |
| C1-H16 | 1.088 |
| C1-H17 | 1.097 |
| C3-H18 | 1.097 |
| C3-H19 | 1.088 |
| C3-H20 | 1.088 |
| C4-H21 | 1.084 |
| C5-H22 | 1.082 |
| C6-H23 | 1.087 |
| C7-H24 | 1.081 |
| C8-H25 | 1.085 |
| C9-H26 | 1.082 |
| C11-H27 | 1.076 |
| C12-H28 | 1.075 |
| C13-H29 | 1.074 |

| angle | value (degrees) |
| --- | --- |
| C1-N2-C3 | 114.7 |
| C1-N2-C4 | 117.4 |
| C3-N2-C4 | 116.2 |
| N2-C4-C5 | 127.2 |
| C4-C5-C6 | 121.6 |
| C5-C6-C7 | 124.6 |
| C6-C7-C8 | 121.9 |
| C7-C8-C9 | 128.4 |
| C8-C9-C10 | 129.4 |
| C9-C10-C11 | 130.0 |
| C9-C10-O14 | 120.7 |
| C11-C10-O14 | 109.4 |
| C10-C11-C12 | 106.8 |
| C11-C12-C13 | 105.9 |

CN(C)/C=C/C=C/C=C\c1ccncc1

| bond | length (Å) |
| --- | --- |
| C1-N2 | 1.448 |
| N2-C3 | 1.444 |
| N2-C4 | 1.372 |
| C4=C5 | 1.353 |
| C5-C6 | 1.439 |
| C6=C7 | 1.352 |
| C7-C8 | 1.443 |
| C8=C9 | 1.350 |
| C9-C10 | 1.466 |
| C10:C11 | 1.397 |
| C11:C12 | 1.387 |
| C12:N13 | 1.336 |
| N13:C14 | 1.336 |
| C14:C15 | 1.389 |
| C15:C10 | 1.397 |
| C1-H16 | 1.088 |
| C1-H17 | 1.096 |
| C1-H18 | 1.088 |
| C3-H19 | 1.097 |
| C3-H20 | 1.088 |
| C3-H21 | 1.087 |
| C4-H22 | 1.084 |
| C5-H23 | 1.082 |
| C6-H24 | 1.087 |
| C7-H25 | 1.083 |
| C8-H26 | 1.085 |
| C9-H27 | 1.083 |
| C11-H28 | 1.082 |
| C12-H29 | 1.083 |
| C14-H30 | 1.083 |
| C15-H31 | 1.080 |

| angle | value (degrees) |
| --- | --- |
| C1-N2-C3 | 115.1 |
| C1-N2-C4 | 116.7 |
| C3-N2-C4 | 117.6 |
| N2-C4-C5 | 127.1 |
| C4-C5-C6 | 121.4 |
| C5-C6-C7 | 124.7 |
| C6-C7-C8 | 122.4 |
| C7-C8-C9 | 127.7 |
| C8-C9-C10 | 127.2 |
| C9-C10-C11 | 119.9 |
| C9-C10-C15 | 123.6 |
| C11-C10-C15 | 116.4 |
| C10-C11-C12 | 119.7 |
| C11-C12-N13 | 123.9 |

CN(C)/C=C/C=C\C=C/c1ccncc1

| bond | length (Å) |
| --- | --- |
| C1-N2 | 1.444 |
| N2-C3 | 1.449 |
| N2-C4 | 1.372 |
| C4=C5 | 1.353 |
| C5-C6 | 1.442 |
| C6=C7 | 1.355 |
| C7-C8 | 1.446 |
| C8=C9 | 1.350 |
| C9-C10 | 1.467 |
| C10:C11 | 1.397 |
| C11:C12 | 1.387 |
| C12:N13 | 1.336 |
| N13:C14 | 1.336 |
| C14:C15 | 1.389 |
| C15:C10 | 1.397 |
| C1-H16 | 1.088 |
| C1-H17 | 1.097 |
| C1-H18 | 1.087 |
| C3-H19 | 1.096 |
| C3-H20 | 1.088 |
| C3-H21 | 1.088 |
| C4-H22 | 1.084 |
| C5-H23 | 1.080 |
| C6-H24 | 1.085 |
| C7-H25 | 1.081 |
| C8-H26 | 1.083 |
| C9-H27 | 1.084 |
| C11-H28 | 1.082 |
| C12-H29 | 1.082 |
| C14-H30 | 1.083 |
| C15-H31 | 1.080 |

| angle | value (degrees) |
| --- | --- |
| C1-N2-C3 | 115.2 |
| C1-N2-C4 | 117.6 |
| C3-N2-C4 | 116.8 |
| N2-C4-C5 | 127.0 |
| C4-C5-C6 | 120.7 |
| C5-C6-C7 | 127.1 |
| C6-C7-C8 | 124.5 |
| C7-C8-C9 | 127.1 |
| C8-C9-C10 | 127.3 |
| C9-C10-C11 | 119.9 |
| C9-C10-C15 | 123.5 |
| C11-C10-C15 | 116.6 |
| C10-C11-C12 | 119.7 |
| C11-C12-N13 | 123.9 |

COC(=O)/C=C/C=C/C=C/B(O)O

| bond | length (Å) |
| --- | --- |
| C1-O2 | 1.431 |
| O2-C3 | 1.345 |
| C3=O4 | 1.207 |
| C3-C5 | 1.474 |
| C5=C6 | 1.343 |
| C6-C7 | 1.442 |
| C7=C8 | 1.349 |
| C8-C9 | 1.445 |
| C9=C10 | 1.348 |
| C10-B11 | 1.555 |
| B11-O12 | 1.369 |
| B11-O13 | 1.362 |
| C1-H14 | 1.087 |
| C1-H15 | 1.087 |
| C1-H16 | 1.084 |
| C5-H17 | 1.081 |
| C6-H18 | 1.085 |
| C7-H19 | 1.085 |
| C8-H20 | 1.085 |
| C9-H21 | 1.085 |
| C10-H22 | 1.088 |
| O12-H23 | 0.957 |
| O13-H24 | 0.959 |

| angle | value (degrees) |
| --- | --- |
| C1-O2-C3 | 114.3 |
| O2-C3-O4 | 123.4 |
| O2-C3-C5 | 110.9 |
| O4-C3-C5 | 125.7 |
| C3-C5-C6 | 120.2 |
| C5-C6-C7 | 123.9 |
| C6-C7-C8 | 122.9 |
| C7-C8-C9 | 123.3 |
| C8-C9-C10 | 124.3 |
| C9-C10-B11 | 122.2 |
| C10-B11-O12 | 123.3 |
| C10-B11-O13 | 119.0 |
| O12-B11-O13 | 117.8 |

COC(=O)/C=C/C=C/C=C/C#N

| bond | length (Å) |
| --- | --- |
| C1-O2 | 1.432 |
| O2-C3 | 1.343 |
| C3=O4 | 1.207 |
| C3-C5 | 1.476 |
| C5=C6 | 1.342 |
| C6-C7 | 1.442 |
| C7=C8 | 1.349 |
| C8-C9 | 1.441 |
| C9=C10 | 1.347 |
| C10-C11 | 1.426 |
| C11#N12 | 1.159 |
| C1-H13 | 1.087 |
| C1-H14 | 1.087 |
| C1-H15 | 1.083 |
| C5-H16 | 1.081 |
| C6-H17 | 1.084 |
| C7-H18 | 1.085 |
| C8-H19 | 1.084 |
| C9-H20 | 1.083 |
| C10-H21 | 1.081 |

| angle | value (degrees) |
| --- | --- |
| C1-O2-C3 | 114.3 |
| O2-C3-O4 | 123.7 |
| O2-C3-C5 | 110.8 |
| O4-C3-C5 | 125.5 |
| C3-C5-C6 | 120.3 |
| C5-C6-C7 | 123.3 |
| C6-C7-C8 | 123.2 |
| C7-C8-C9 | 122.7 |
| C8-C9-C10 | 123.1 |
| C9-C10-C11 | 121.8 |
| C10-C11-N12 | 179.5 |

COC(=O)/C=C/C=C/C=C\C#N

| bond | length (Å) |
| --- | --- |
| C1-O2 | 1.432 |
| O2-C3 | 1.344 |
| C3=O4 | 1.207 |
| C3-C5 | 1.476 |
| C5=C6 | 1.342 |
| C6-C7 | 1.443 |
| C7=C8 | 1.349 |
| C8-C9 | 1.442 |
| C9=C10 | 1.348 |
| C10-C11 | 1.428 |
| C11#N12 | 1.159 |
| C1-H13 | 1.083 |
| C1-H14 | 1.087 |
| C1-H15 | 1.087 |
| C5-H16 | 1.081 |
| C6-H17 | 1.084 |
| C7-H18 | 1.085 |
| C8-H19 | 1.084 |
| C9-H20 | 1.083 |
| C10-H21 | 1.079 |

| angle | value (degrees) |
| --- | --- |
| C1-O2-C3 | 114.3 |
| O2-C3-O4 | 123.7 |
| O2-C3-C5 | 110.8 |
| O4-C3-C5 | 125.6 |
| C3-C5-C6 | 120.4 |
| C5-C6-C7 | 123.3 |
| C6-C7-C8 | 123.0 |
| C7-C8-C9 | 122.4 |
| C8-C9-C10 | 124.6 |
| C9-C10-C11 | 122.0 |
| C10-C11-N12 | 179.9 |